Reaction enthalpies from bond strengths, computed (gas phase, 298.15 K, bond dissociation enthalpies in kcal/mol, ±0.5 kcal/mol)

CC#CC1=CC(CO)C1 + ammonia, N -> hydroxylamine, NO + CC#CC1=CC(C)C1: ΔH 36.8 kcal/mol
  broken: O-C in CC#CC1=CC(CO)C1 94.1, N-H in ammonia, N 107.2
  formed: O-N in hydroxylamine, NO 63.6, C-H in CC#CC1=CC(C)C1 100.9

CC#CC1=CCC1 + chlorine, ClCl -> ClCC#CC1=CCC1 + hydrogen chloride, Cl: ΔH -24.0 kcal/mol
  broken: C-H in CC#CC1=CCC1 87.3, Cl-Cl in chlorine, ClCl 57.8
  formed: C-Cl in ClCC#CC1=CCC1 66.1, H-Cl in hydrogen chloride, Cl 103.0